**Dissociation curves of NCCP and c1cnc[nH]1, N···H, computed (gas phase, molecules kept rigid in the shapes that they have in contact, zero with the same shapes far apart, machine-learned potential, ±0.004 eV)**

distance (Å): interaction energy (eV)
1.57: -0.154
1.77: -0.327
1.97: -0.366
2.17: -0.345
2.37: -0.303
2.67: -0.235
2.97: -0.177
3.47: -0.111
3.97: -0.072
4.97: -0.034
5.97: -0.018
7.97: -0.008